Conformers, calculated (gas phase, atoms numbered as in the SMILES, hydrogens last, ±0.1 kcal/mol):

NC(=O)[C@H]1NC[C@H]2CCCOCC[C@H]2[C@H]2OCC[C@]12C(F)(F)F

conformer: shape, relative energy (kcal/mol)
1: H24-N1-C2-O3 170°; N1-C2-C4-N5 -17°; C18-C19-C20-F21 51°, 0.00
2: H24-N1-C2-O3 172°; N1-C2-C4-N5 -16°; C18-C19-C20-F21 -65°, 0.13
3: H24-N1-C2-O3 -173°; N1-C2-C4-N5 2°; C18-C19-C20-F21 172°, 1.50
4: H24-N1-C2-O3 13°; N1-C2-C4-N5 -31°; C18-C19-C20-F21 176°, 4.92

NC(=O)[C@H]1NC[C@H]2CCCOCC[C@@H]2[C@@H]2OCC[C@@]21C(F)(F)F

1: H24-N1-C2-O3 -169°; N1-C2-C4-N5 -6°; C18-C19-C20-F21 51°, 0.00
2: H24-N1-C2-O3 165°; N1-C2-C4-N5 -26°; C18-C19-C20-F21 -53°, 0.71
3: H24-N1-C2-O3 168°; N1-C2-C4-N5 -15°; C18-C19-C20-F21 175°, 1.45
4: H24-N1-C2-O3 -8°; N1-C2-C4-N5 -8°; C18-C19-C20-F21 65°, 1.73
5: H24-N1-C2-O3 13°; N1-C2-C4-N5 -26°; C18-C19-C20-F21 -175°, 2.88